**Calculated electron affinities of radicals (gas phase, 298.15 K, ±2 kJ/mol)**

radical: anion, electron affinity (kJ/mol)
- [NH]CC1CC(C(N)=O)C(=O)O1: [NH-]CC1CC(C(N)=O)C(=O)O1, 154
- NCC1C[C](C(N)=O)C(=O)O1: NCC1C[C-](C(N)=O)C(=O)O1, 264
- [NH]C(=O)C1CC(CN)OC1=O: [NH-]C(=O)C1CC(CN)OC1=O, 318
- [NH]CC1CC(C2CC2)OC1=O: [NH-]CC1CC(C2CC2)OC1=O, 126
- NC[C]1CC(C2CC2)OC1=O: NC[C-]1CC(C2CC2)OC1=O, 178
- NC[C]1CC(C=O)OC1=O: NC[C-]1CC(C=O)OC1=O, 211
- NCC1C[C](C=O)OC1=O: NCC1C[C-](C=O)OC1=O, 186